Electron affinities of radicals, calculated (gas phase, 298.15 K, ±0.4 kcal/mol)

radical,anion,electron affinity (kcal/mol)
C[N]CC1(F)CS1,C[N-]CC1(F)CS1,27.2
CC(C)[C]1COC1=O,CC(C)[C-]1COC1=O,41.5
C#CC=CCC[O],C#CC=CCC[O-],48.6
CC(C)c1cocc1[S],CC(C)c1cocc1[S-],50.0
CCC([O])C[N+](=O)[O-],CCC([O-])C[N+](=O)[O-],63.6
[C]#CC=CCCO,[C-]#CC=CCCO,77.7